Calculated conformers of N[C@](/C=N/O)(B(O)O)[C@]12CCS[C@H]1O[C@@H]2COc1nnon1 (isolated molecules, atoms numbered as in the SMILES, hydrogens last, ±0.004 eV):

conformer	shape	ΔE (eV)
1	H23-N1-C2-C3 -31°; N1-C2-C3-N4 3°; C3-N4-O5-H26 179°; N1-C2-B6-O7 -178°; C2-B6-O7-H27 -175°; hydrogen bond O8-H···N1 2.04 Å	0.000
2	H23-N1-C2-C3 80°; N1-C2-C3-N4 -10°; C3-N4-O5-H26 180°; N1-C2-B6-O7 -176°; C2-B6-O7-H27 180°	0.087
3	H23-N1-C2-C3 80°; N1-C2-C3-N4 -9°; C3-N4-O5-H26 -180°; N1-C2-B6-O7 9°; C2-B6-O7-H27 179°	0.210
4	H23-N1-C2-C3 -70°; N1-C2-C3-N4 147°; C3-N4-O5-H26 -180°; N1-C2-B6-O7 -178°; C2-B6-O7-H27 176°; hydrogen bond O8-H···N1 2.30 Å	0.304
5	H23-N1-C2-C3 -150°; N1-C2-C3-N4 -119°; C3-N4-O5-H26 -179°; N1-C2-B6-O7 -160°; C2-B6-O7-H27 -177°	0.369